Molecules relaxed and distorted: computed positions (Å); atoms in the order of the SMILES, hydrogens last

C#CC[C@H](C=C)OC/C=C/Br:

4.76 eV higher:
atom x y z
C1 0.71 2.15 -3.08
C2 -0.09 1.53 -2.41
C3 -0.98 0.65 -1.79
C4 -0.49 0.09 -0.61
C5 0.67 -0.87 -0.97
C6 2.01 -0.83 -0.50
O7 -1.63 -0.59 0.06
C8 -1.24 -1.09 1.25
C9 -0.81 -0.19 2.26
C10 0.42 -0.03 3.12
Br11 0.73 1.31 4.19
H12 1.45 2.70 -3.55
H13 -1.48 -0.19 -2.34
H14 -1.89 1.36 -1.56
H15 0.16 0.93 0.15
H16 0.42 -1.85 -1.54
H17 2.77 -1.37 -0.77
H18 2.14 0.00 0.04
H19 -0.34 -1.86 1.20
H20 -2.01 -1.62 1.64
H21 -1.71 0.84 2.51
H22 1.12 -0.72 2.86

Relaxed:
atom x y z
C1 0.73 2.21 -3.12
C2 -0.07 1.51 -2.55
C3 -1.02 0.68 -1.82
C4 -0.40 0.05 -0.57
C5 0.69 -0.92 -0.91
C6 1.96 -0.76 -0.51
O7 -1.49 -0.61 0.06
C8 -1.17 -1.16 1.33
C9 -0.87 -0.10 2.35
C10 0.30 -0.07 2.98
Br11 0.73 1.24 4.27
H12 1.43 2.81 -3.64
H13 -1.39 -0.12 -2.47
H14 -1.88 1.27 -1.51
H15 -0.01 0.83 0.07
H16 0.41 -1.77 -1.52
H17 2.73 -1.46 -0.79
H18 2.24 0.09 0.10
H19 -0.33 -1.86 1.26
H20 -2.06 -1.72 1.63
H21 -1.63 0.64 2.54
H22 1.10 -0.77 2.81

C#C/C=N\OC(=O)CO:

7.21 eV higher:
atom x y z
C1 -2.42 -2.62 1.01
C2 -1.61 -2.04 0.97
C3 -0.23 -1.37 1.26
N4 0.24 -0.36 0.84
O5 -0.65 0.00 -0.36
C6 0.14 1.10 -1.04
O7 -0.59 1.59 -1.93
C8 1.28 1.50 -0.55
O9 1.75 2.44 -1.57
H10 -3.46 -3.06 0.66
H11 0.28 -1.85 2.21
H12 1.46 1.85 0.53
H13 2.01 0.55 -0.67
H14 1.10 2.79 -1.97

Relaxed:
atom x y z
C1 -2.54 -2.58 0.89
C2 -1.47 -2.06 1.11
C3 -0.21 -1.48 1.40
N4 0.35 -0.50 0.78
O5 -0.48 -0.06 -0.26
C6 0.08 0.98 -0.96
O7 -0.54 1.44 -1.87
C8 1.44 1.48 -0.54
O9 1.83 2.53 -1.38
H10 -3.48 -3.03 0.69
H11 0.38 -1.87 2.22
H12 1.39 1.81 0.50
H13 2.15 0.66 -0.58
H14 1.11 2.66 -2.01

CC(=O)C[C@H](CF)N=O:

Relaxed:
atom x y z
C1 1.17 -1.21 2.03
C2 0.69 -1.15 0.61
O3 0.53 -2.14 -0.07
C4 0.44 0.23 0.03
C5 -0.64 0.22 -1.02
C6 -0.75 1.49 -1.82
F7 -0.88 2.57 -0.97
N8 -2.00 -0.06 -0.45
O9 -2.00 -0.34 0.71
H10 2.01 -0.52 2.18
H11 0.37 -0.88 2.68
H12 1.46 -2.22 2.28
H13 1.38 0.57 -0.42
H14 0.21 0.94 0.83
H15 -0.49 -0.61 -1.71
H16 -1.64 1.46 -2.46
H17 0.14 1.64 -2.43

0.42 eV higher:
atom x y z
C1 1.20 -1.25 2.01
C2 0.70 -1.14 0.63
O3 0.54 -2.17 -0.04
C4 0.44 0.26 0.05
C5 -0.65 0.22 -1.03
C6 -0.74 1.49 -1.82
F7 -0.89 2.65 -0.96
N8 -1.99 -0.04 -0.46
O9 -2.00 -0.37 0.74
H10 2.03 -0.53 2.16
H11 0.39 -0.89 2.69
H12 1.49 -2.22 2.24
H13 1.38 0.59 -0.39
H14 0.21 0.94 0.79
H15 -0.47 -0.64 -1.73
H16 -1.65 1.42 -2.49
H17 0.09 1.63 -2.42

C=C[C@H](C=O)O/C=C/C(C)(C)C:

Relaxed:
atom x y z
C1 0.15 -3.95 2.22
C2 -0.50 -2.82 2.48
C3 -0.50 -1.61 1.59
C4 -1.93 -1.40 1.10
O5 -2.77 -0.84 1.75
O6 0.36 -1.83 0.50
C7 0.58 -0.75 -0.31
C8 0.10 0.48 -0.17
C9 0.40 1.63 -1.10
C10 -0.93 2.18 -1.63
C11 1.28 1.23 -2.27
C12 1.10 2.74 -0.30
H13 0.10 -4.79 2.90
H14 0.76 -4.05 1.33
H15 -1.11 -2.72 3.37
H16 -0.19 -0.73 2.17
H17 -2.14 -1.86 0.12
H18 1.23 -1.04 -1.12
H19 -0.55 0.73 0.67
H20 -1.59 2.46 -0.81
H21 -1.44 1.42 -2.23
H22 -0.76 3.06 -2.25
H23 1.46 2.10 -2.91
H24 2.25 0.86 -1.93
H25 0.80 0.46 -2.88
H26 0.49 3.04 0.56
H27 1.27 3.61 -0.92
H28 2.06 2.39 0.08

2.24 eV higher:
atom x y z
C1 0.11 -3.97 2.25
C2 -0.53 -2.89 2.50
C3 -0.51 -1.57 1.55
C4 -1.94 -1.42 1.13
O5 -2.80 -0.85 1.77
O6 0.37 -1.74 0.39
C7 0.60 -0.73 -0.24
C8 0.06 0.55 -0.17
C9 0.39 1.63 -1.16
C10 -0.86 2.18 -1.63
C11 1.28 1.23 -2.34
C12 1.15 2.73 -0.32
H13 0.12 -4.77 2.90
H14 0.71 -4.01 1.39
H15 -1.07 -2.80 3.45
H16 -0.16 -0.73 2.30
H17 -2.14 -1.86 0.04
H18 1.25 -0.93 -1.13
H19 -0.49 0.67 0.68
H20 -1.53 2.45 -0.82
H21 -1.43 1.48 -2.23
H22 -0.80 3.03 -2.33
H23 1.45 2.17 -2.91
H24 2.15 0.88 -1.94
H25 0.79 0.47 -2.82
H26 0.54 3.05 0.52
H27 1.28 3.66 -0.98
H28 2.10 2.32 0.15

O=C(O)N(O)c1ccc(Cl)cc1:

Relaxed:
atom x y z
O1 -2.61 0.94 -2.40
C2 -1.51 0.84 -1.89
O3 -0.40 1.38 -2.43
N4 -1.32 0.18 -0.73
O5 -2.51 -0.36 -0.23
C6 -0.19 -0.08 0.07
C7 -0.38 -0.83 1.23
C8 0.69 -1.12 2.06
C9 1.96 -0.66 1.73
Cl10 3.30 -1.02 2.76
C11 2.16 0.08 0.58
C12 1.09 0.38 -0.26
H13 -0.70 1.81 -3.23
H14 -3.15 -0.06 -0.91
H15 -1.37 -1.18 1.49
H16 0.54 -1.69 2.96
H17 3.14 0.44 0.33
H18 1.26 0.95 -1.15

0.96 eV higher:
atom x y z
O1 -2.64 0.97 -2.40
C2 -1.46 0.82 -1.89
O3 -0.35 1.35 -2.37
N4 -1.33 0.14 -0.73
O5 -2.51 -0.33 -0.19
C6 -0.22 -0.07 0.12
C7 -0.44 -0.80 1.18
C8 0.66 -1.13 2.08
C9 1.92 -0.72 1.82
Cl10 3.33 -0.98 2.75
C11 2.12 0.08 0.60
C12 1.11 0.38 -0.28
H13 -0.67 1.82 -3.19
H14 -3.16 -0.05 -0.94
H15 -1.35 -1.14 1.48
H16 0.49 -1.69 2.99
H17 3.15 0.43 0.28
H18 1.29 0.96 -1.12

N#C[C@](N)(CO)C[N+](=O)[O-]:

Relaxed:
atom x y z
N1 0.36 2.85 -0.03
C2 0.19 1.71 -0.12
C3 -0.05 0.26 -0.28
N4 0.86 -0.38 -1.22
C5 -1.47 0.07 -0.84
O6 -1.76 -1.30 -0.98
C7 0.01 -0.43 1.08
N8 1.27 -0.16 1.83
O9 2.33 -0.27 1.22
O10 1.16 0.13 3.01
H11 1.79 -0.45 -0.82
H12 0.92 0.17 -2.07
H13 -1.53 0.60 -1.80
H14 -2.21 0.50 -0.17
H15 -1.03 -1.68 -1.46
H16 -0.80 -0.10 1.72
H17 -0.04 -1.51 0.94

8.22 eV higher:
atom x y z
N1 0.34 3.04 -0.12
C2 0.12 1.76 -0.15
C3 -0.07 0.35 -0.18
N4 0.85 -0.18 -1.17
C5 -1.26 -0.02 -0.91
O6 -1.86 -1.24 -1.01
C7 0.09 -0.48 1.19
N8 1.22 -0.20 2.01
O9 2.47 -0.30 1.44
O10 1.26 0.15 2.96
H11 1.80 -0.34 -0.69
H12 0.91 0.31 -1.84
H13 -1.61 0.69 -1.65
H14 -2.17 0.59 -0.14
H15 -0.96 -1.75 -1.42
H16 -0.73 -0.17 1.67
H17 -0.15 -1.41 0.90

C=C[C@H](O/C=C\c1ccc(N)cc1)OC(C)=O:

7.66 eV higher:
atom x y z
C1 -1.41 1.00 3.07
C2 -0.52 0.29 3.36
C3 0.57 -0.23 2.54
O4 0.30 0.23 1.36
C5 1.45 0.33 0.37
C6 1.65 0.65 -0.94
C7 0.37 0.99 -1.66
C8 0.54 1.30 -3.04
C9 -0.50 1.52 -3.95
C10 -1.75 1.18 -3.60
N11 -2.90 1.28 -4.36
C12 -2.06 0.71 -2.19
C13 -1.12 0.68 -1.35
O14 0.63 -1.52 2.57
C15 1.97 -2.19 2.60
C16 1.93 -3.67 2.50
O17 3.00 -1.64 2.65
H18 -2.44 1.26 3.65
H19 -1.49 1.52 2.03
H20 -0.53 -0.23 4.33
H21 1.54 0.24 2.92
H22 2.38 0.33 0.99
H23 2.36 0.93 -1.33
H24 1.57 1.34 -3.43
H25 -0.16 1.72 -4.93
H26 -3.77 1.52 -4.04
H27 -2.62 1.84 -5.28
H28 -3.07 0.59 -1.91
H29 -1.25 0.29 -0.25
H30 2.76 -4.07 2.62
H31 1.22 -4.09 3.35
H32 1.29 -4.09 1.69

Relaxed:
atom x y z
C1 -1.50 1.05 2.99
C2 -0.55 0.21 3.38
C3 0.61 -0.20 2.53
O4 0.41 0.22 1.22
C5 1.54 0.39 0.46
C6 1.49 0.68 -0.84
C7 0.33 0.84 -1.72
C8 0.56 1.25 -3.04
C9 -0.48 1.43 -3.94
C10 -1.80 1.21 -3.55
N11 -2.85 1.33 -4.46
C12 -2.04 0.79 -2.23
C13 -1.00 0.61 -1.34
O14 0.68 -1.63 2.59
C15 1.91 -2.19 2.55
C16 1.80 -3.69 2.53
O17 2.93 -1.57 2.54
H18 -2.31 1.31 3.65
H19 -1.49 1.49 2.00
H20 -0.57 -0.24 4.37
H21 1.55 0.19 2.92
H22 2.47 0.29 0.99
H23 2.45 0.82 -1.30
H24 1.57 1.43 -3.37
H25 -0.27 1.74 -4.96
H26 -3.74 1.52 -4.04
H27 -2.67 1.96 -5.22
H28 -3.06 0.60 -1.91
H29 -1.22 0.29 -0.33
H30 2.79 -4.12 2.59
H31 1.18 -4.03 3.35
H32 1.31 -3.99 1.60